Reaction enthalpies from bond strengths (computed, gas phase, 298.15 K, bond dissociation enthalpies in kJ/mol, machine-learned potential, ±3 kJ/mol)

C=Cc1ccc(S(C)(=O)=O)cc1C(N)=O + CCl (chloromethane) -> CC(N)=O (acetamide) + C=Cc1ccc(S(C)(=O)=O)cc1Cl; broken C-C in C=Cc1ccc(S(C)(=O)=O)cc1C(N)=O 410.2, C-Cl in CCl (chloromethane) 349.7; formed C-C in CC(N)=O (acetamide) 366.9, C-Cl in C=Cc1ccc(S(C)(=O)=O)cc1Cl 398.3; ΔH 759.9 - 765.2 = -5.3 kJ/mol